Computed positions (Å), relaxed molecules. Atoms in the order of the SMILES, hydrogens last

16
C3H9N3O
C 1.624 -0.965 -0.160
N 0.426 -0.239 0.229
C 0.744 0.903 1.076
N -0.252 0.175 -0.931
C -1.637 0.256 -0.911
N -2.228 -0.412 0.119
O -2.239 0.878 -1.763
H 2.325 -0.332 -0.721
H 1.342 -1.811 -0.780
H 2.124 -1.325 0.737
H 1.405 1.616 0.565
H 1.242 0.550 1.977
H -0.177 1.408 1.355
H 0.167 0.937 -1.453
H -1.661 -1.047 0.651
H -3.208 -0.591 0.012

Bonds of each atom but hydrogen, with their lengths:
C1: N2 1.454, H8 1.099, H9 1.086, H10 1.088
N2: C1 1.454, C3 1.457, N4 1.406
C3: N2 1.457, H11 1.098, H12 1.088, H13 1.087
N4: N2 1.406, C5 1.388, H14 1.014
C5: N4 1.388, N6 1.362, O7 1.215
N6: C5 1.362, H15 1.004, H16 1.002
O7: C5 1.215

Double bond: C5=O7

SMILES: CN(C)NC(N)=O


21
C7H10NO2P
C 2.054 2.774 1.149
P 1.637 1.221 0.253
C 0.743 1.958 -1.175
C 0.270 0.696 1.330
C -0.596 -0.316 1.157
C -0.565 -1.179 -0.028
O 0.157 -1.059 -0.987
O -1.464 -2.189 0.083
C -1.458 -3.068 -1.038
C -2.454 -4.109 -0.783
N -3.232 -4.946 -0.617
H 2.461 2.534 2.129
H 1.191 3.431 1.269
H 2.823 3.304 0.590
H -0.081 2.592 -0.851
H 1.458 2.564 -1.730
H 0.373 1.170 -1.823
H 0.197 1.228 2.274
H -1.330 -0.563 1.911
H -0.475 -3.517 -1.168
H -1.709 -2.527 -1.948

Bonds of each atom but hydrogen, with their lengths:
C1: P2 1.841, H12 1.088, H13 1.091, H14 1.088
P2: C1 1.841, C3 1.839, C4 1.818
C3: P2 1.839, H15 1.089, H16 1.089, H17 1.085
C4: P2 1.818, C5 1.343, H18 1.086
C5: C4 1.343, C6 1.466, H19 1.081
C6: C5 1.466, O7 1.206, O8 1.357
O7: C6 1.206
O8: C6 1.357, C9 1.425
C9: O8 1.425, C10 1.463, H20 1.088, H21 1.088
C10: C9 1.463, N11 1.155
N11: C10 1.155

Double bonds: C4=C5, C6=O7
Triple bond: C10#N11

C4=C5 Z: P2 and C6 on the same side

SMILES: CP(C)/C=C\C(=O)OCC#N


23
C7H13BrOS
C -0.593 -0.458 2.113
C -0.936 0.184 0.772
C -2.196 1.036 0.922
C -1.174 -0.897 -0.277
C 0.186 1.134 0.334
S 1.800 0.357 0.094
C 1.791 0.138 -1.657
O 0.926 0.526 -2.401
C 3.010 -0.605 -2.152
Br 2.603 -2.503 -2.182
H -0.419 0.302 2.877
H -1.414 -1.092 2.448
H 0.300 -1.078 2.036
H -3.034 0.417 1.244
H -2.052 1.822 1.665
H -2.465 1.505 -0.026
H -1.419 -0.457 -1.244
H -2.001 -1.538 0.032
H -0.292 -1.526 -0.405
H 0.341 1.905 1.090
H -0.060 1.614 -0.613
H 3.232 -0.311 -3.171
H 3.867 -0.481 -1.498

Bonds of each atom but hydrogen, with their lengths:
C1: C2 1.526, H11 1.092, H12 1.090, H13 1.090
C2: C1 1.526, C3 1.528, C4 1.525, C5 1.534
C3: C2 1.528, H14 1.090, H15 1.091, H16 1.091
C4: C2 1.525, H17 1.090, H18 1.091, H19 1.091
C5: C2 1.534, S6 1.807, H20 1.091, H21 1.090
S6: C5 1.807, C7 1.765
C7: S6 1.765, O8 1.205, C9 1.511
O8: C7 1.205
C9: C7 1.511, Br10 1.941, H22 1.084, H23 1.085
Br10: C9 1.941

Double bond: C7=O8

SMILES: CC(C)(C)CSC(=O)CBr


21
C5H11NO3S
C -0.784 -0.134 -3.227
C -0.482 0.285 -1.813
O -0.897 1.354 -1.377
N 0.254 -0.586 -1.084
C 0.847 -0.330 0.224
O 1.998 0.461 0.140
C -0.141 0.294 1.227
O -0.106 1.703 1.132
C 0.255 -0.043 2.655
S 0.074 -1.794 3.075
H -0.569 -1.182 -3.418
H -1.831 0.071 -3.433
H -0.184 0.479 -3.898
H 0.627 -1.376 -1.581
H 1.145 -1.310 0.591
H 1.707 1.362 0.341
H -1.146 -0.085 1.022
H -0.486 1.899 0.257
H 1.307 0.193 2.810
H -0.329 0.567 3.338
H -1.261 -1.829 3.016

Bonds of each atom but hydrogen, with their lengths:
C1: C2 1.505, H11 1.087, H12 1.087, H13 1.089
C2: C1 1.505, O3 1.227, N4 1.353
O3: C2 1.227
N4: C2 1.353, C5 1.459, H14 1.005
C5: N4 1.459, O6 1.399, C7 1.540, H15 1.088
O6: C5 1.399, H16 0.968
C7: C5 1.540, O8 1.413, C9 1.520, H17 1.093
O8: C7 1.413, H18 0.974
C9: C7 1.520, S10 1.810, H19 1.089, H20 1.086
S10: C9 1.810, H21 1.337

Double bond: C2=O3

C5 [C@@H]: H15, O6, C7 clockwise seen from N4
C7 [C@H]: H17, O8, C9 anticlockwise seen from C5

SMILES: CC(=O)N[C@@H](O)[C@H](O)CS